# Isomers, computed (gas phase, 298.15 K, from a machine-learned potential, ±0.008 eV)

## C6H10F2S

isomer: relative enthalpy (eV)
CS[C@@H]1CC[C@@H]1C(F)F: 0.048
CS[C@@H]1CC[C@H]1C(F)F: 0.000

## C11H14N2O5S

CO[C@@]1(N)CO[C@@H](C#Cc2cc(S(N)(=O)=O)co2)C1: 0.000
CO[C@@]1(N)CO[C@H](C#Cc2cc(S(N)(=O)=O)co2)C1: 0.016

## C3H5NO4S

CS(=O)(=O)/C=C\[N+](=O)[O-]: 0.224
CS(=O)(=O)/C=C/[N+](=O)[O-]: 0.000

## C4H9NO3S

CS(=O)(=O)C/N=C/CO: 0.000
CS(=O)(=O)C/N=C\CO: 0.112